**Tautomers (computed, gas phase, 298.15 K, ±0.3 to 0.8 kcal/mol)**

| tautomer A | tautomer B | ΔH (A to B) (kcal/mol) | ΔG (A to B) (kcal/mol) | B at equilibrium (%) |
| --- | --- | --- | --- | --- |
| Oc1cc(-c2ccccc2)[nH]n1 | Oc1cc(-c2ccccc2)n[nH]1 | 3.3 | 3.1 | <1 |
| Oc1cc(-c2ccccc2)[nH]n1 | O=C1CC(c2ccccc2)=NN1 | -0.6 | -0.9 | 82 |
| Oc1cc(-c2ccccc2)[nH]n1 | O=c1cc(-c2ccccc2)[nH][nH]1 | 5.8 | 6.0 | <1 |
| Oc1cc(-c2ccccc2)[nH]n1 | OC1=NN=C(c2ccccc2)C1 | 13.4 | 13.5 | <1 |
| Oc1cc(C(F)(F)F)n[nH]1 | O=c1cc(C(F)(F)F)[nH][nH]1 | 5.8 | 6.1 | <1 |
| Oc1cc(C(F)(F)F)n[nH]1 | O=C1CC(C(F)(F)F)=NN1 | -0.8 | -1.1 | 86 |
| Oc1cc(C(F)(F)F)n[nH]1 | OC1=NN=C(C(F)(F)F)C1 | 13.2 | 13.3 | <1 |
| Oc1cc(C(F)(F)F)n[nH]1 | Oc1cc(C(F)(F)F)[nH]n1 | -2.4 | -2.2 | 97 |
| Oc1cc(Cc2ccccc2)n[nH]1 | O=c1cc(Cc2ccccc2)[nH][nH]1 | 1.7 | 2.3 | 2 |
| Oc1cc(Cc2ccccc2)n[nH]1 | O=C1CC(Cc2ccccc2)=NN1 | -3.9 | -4.0 | >99 |
| Oc1cc(Cc2ccccc2)n[nH]1 | Oc1cc(Cc2ccccc2)[nH]n1 | -3.7 | -3.4 | >99 |
| Oc1cc(Cc2ccccc2)n[nH]1 | OC1=NN=C(Cc2ccccc2)C1 | 9.9 | 10.2 | <1 |
| Oc1cc(S)n[nH]1 | O=C1CC(S)=NN1 | -3.9 | -3.9 | >99 |
| Oc1cc(S)n[nH]1 | O=C1CC(=S)NN1 | 0.7 | 1.3 | 10 |
| Oc1cc(S)n[nH]1 | OC1=NN=C(S)C1 | 9.1 | 9.7 | <1 |
| Oc1cc(S)n[nH]1 | Oc1cc(S)[nH]n1 | -3.6 | -3.3 | >99 |
| Sc1cc(C2CC2)[nH]n1 | S=c1cc(C2CC2)[nH][nH]1 | 10.2 | 10.9 | <1 |
| Sc1cc(C2CC2)[nH]n1 | Sc1cc(C2CC2)n[nH]1 | -0.9 | -0.6 | 74 |
| Sc1cc(C2CC2)[nH]n1 | SC1=NN=C(C2CC2)C1 | 14.7 | 15.0 | <1 |
| Sc1cc(C2CC2)[nH]n1 | S=C1CC(C2CC2)=NN1 | 5.5 | 6.0 | <1 |
| Sc1cc(Cc2ccccc2)[nH]n1 | S=C1CC(Cc2ccccc2)=NN1 | 6.2 | 6.6 | <1 |
| Sc1cc(Cc2ccccc2)[nH]n1 | SC1=NN=C(Cc2ccccc2)C1 | 15.6 | 15.8 | <1 |
| Sc1cc(Cc2ccccc2)[nH]n1 | S=c1cc(Cc2ccccc2)[nH][nH]1 | 10.3 | 11.0 | <1 |
| Sc1cc(Cc2ccccc2)[nH]n1 | Sc1cc(Cc2ccccc2)n[nH]1 | 0.1 | 0.2 | 41 |
| c1ccc(Cc2cc(-c3ccccc3)n[nH]2)cc1 | c1ccc(Cc2cc(-c3ccccc3)[nH]n2)cc1 | 0.5 | 0.4 | 32 |
| c1ccc(Cc2cc(C3CC3)[nH]n2)cc1 | c1ccc(Cc2cc(C3CC3)n[nH]2)cc1 | -0.6 | -0.5 | 69 |
| C#Cc1cncc(C(N)=O)c1 | C#Cc1cncc(C(=N)O)c1 | 11.6 | 11.9 | <1 |
| C#Cc1cncc(OC(C)=O)c1 | C#Cc1cncc(OC(=C)O)c1 | 24.5 | 25.0 | <1 |
| C=Cc1cncc(C(N)=O)c1 | C=Cc1cncc(C(=N)O)c1 | 11.7 | 12.0 | <1 |
| C=Cc1cncc(S)c1 | C=CC1=CN=CC(=S)C1 | 24.3 | 24.8 | <1 |